Bonds broken and formed (computed, gas phase, 298.15 K, bond dissociation enthalpies in kJ/mol, machine-learned potential, ±2 kJ/mol):

FC(F)c1nccs1 + ClCl -> Clc1nccs1 + FC(F)Cl; broken C-C in FC(F)c1nccs1 434.8, Cl-Cl in ClCl 242.0; formed C-Cl in Clc1nccs1 389.3, C-Cl in FC(F)Cl 360.9; ΔH 676.8 - 750.2 = -73.4 kJ/mol